## Enthalpies of homolysis of Cc1nnnc2c(F)cc(C[N+](=O)[O-])cc12, computed (gas phase, 298.15 K, some bonds left out, from a machine-learned potential, ±3 kJ/mol)

bond  radicals formed                              enthalpy of homolysis (kJ/mol)
C-H   Cc1nnnc2c(F)cc([CH][N+](=O)[O-])cc12 + [H]   370.6
C-H   [CH2]c1nnnc2c(F)cc(C[N+](=O)[O-])cc12 + [H]  386.1
C-C   Cc1nnnc2c(F)c[c]cc12 + [CH2][N+](=O)[O-]     423.3
C-H   Cc1nnnc2c(F)cc(C[N+](=O)[O-])[c]c12 + [H]    477.9
C-H   Cc1nnnc2c(F)[c]c(C[N+](=O)[O-])cc12 + [H]    487.0
C-F   Cc1nnnc2[c]cc(C[N+](=O)[O-])cc12 + [F]       523.8